## Computed reaction energies (gas phase, 298.15 K, ±0.6 kcal/mol)

reaction	type	heat of reaction (kcal/mol)	Gibbs energy of reaction (kcal/mol)
CS(=O)(=O)c1nccc(Br)n1 + hydrogen chloride (Cl) → CS(=O)(=O)c1nccc(Cl)n1 + hydrogen bromide (Br)	exchange of bromine for chlorine	0.4	0.4
CS(=O)(=O)c1nccc(Br)n1 + chlorine (ClCl) → CS(=O)(=O)c1nc(Cl)cc(Br)n1 + hydrogen chloride (Cl)	chlorination of the aromatic ring	-29.1	-28.6
CS(=O)(=O)c1nccc(Br)n1 + nitric acid (O[N+](=O)[O-]) → CS(=O)(=O)c1nc(Br)cc([N+](=O)[O-])n1 + water (O)	nitration of the aromatic ring with nitric acid	-23.7	-22.4
CS(=O)(=O)c1nccc(Br)n1 + nitric acid (O[N+](=O)[O-]) → CS(=O)(=O)c1ncc([N+](=O)[O-])c(Br)n1 + water (O)	nitration of the aromatic ring with nitric acid	-18.3	-17.0
COCCN(C)C(=O)CC=O + methanol (CO) → COCCN(C)C(=O)CC(O)OC	addition of methanol to the carbonyl group	-15.7	-2.0
COCCN(C)C(=O)CC=O + hydrogen ([H][H]) → COCCN(C)C(=O)CCO	hydrogenation of the C=O bond	-20.7	-11.3
COCCN(C)C(=O)CC=O + methane (C) → CCOC + CN(C)C(=O)CC=O	exchange of groups with methane	5.0	1.9
COCCN(C)C(=O)CC=O + methane (C) → CCN(C)C(=O)CC=O + dimethyl ether (COC)	exchange of groups with methane	6.2	4.2
CCCP(=O)(OC)OC + chlorine (ClCl) → COP(=O)(CCCCl)OC + hydrogen chloride (Cl)	chlorination of a saturated carbon	-29.4	-27.7
CCCP(=O)(OC)OC + water (O) → CCCP(=O)(O)OC + methanol (CO)	hydrolysis of the phosphate	2.2	1.4
CCCP(=O)(OC)OC + chlorine (ClCl) → CCCP(=O)(OC)OCCl + hydrogen chloride (Cl)	chlorination of a saturated carbon	-30.0	-28.6
CCCP(=O)(OC)OC + methane (C) → propane (CCC) + COP(C)(=O)OC	exchange of groups with methane	1.6	0.0
CCC(Cl)C1CC1 + water (O) → CCC(O)C1CC1 + hydrogen chloride (Cl)	exchange of chlorine for hydroxyl	5.2	5.7
CCC(Cl)C1CC1 + chlorine (ClCl) → ClCCC(Cl)C1CC1 + hydrogen chloride (Cl)	chlorination of a saturated carbon	-29.1	-28.5
CCC(Cl)C1CC1 + hydrogen ([H][H]) → CCCC(Cl)CC	opening of the three-membered ring with hydrogen	-36.0	-28.4
CCC(Cl)C1CC1 → CCC=C1CC1 + hydrogen chloride (Cl)	loss of hydrogen chloride	26.4	15.2
CC(C)C1CC(C#N)CCC1Cl + chlorine (ClCl) → CC(C)C1CC(C#N)CCC1(Cl)Cl + hydrogen chloride (Cl)	chlorination of a saturated carbon	-26.2	-25.2
CC(C)C1CC(C#N)CCC1Cl + water (O) → CC(C)C1CC(C(N)=O)CCC1Cl	addition of water to the C≡N bond	-15.8	-4.5
CC(C)C1CC(C#N)CCC1Cl + chlorine (ClCl) → CC(CCl)C1CC(C#N)CCC1Cl + hydrogen chloride (Cl)	chlorination of a saturated carbon	-27.4	-26.8
CC(C)C1CC(C#N)CCC1Cl → CC(C)C1C=CCC(C#N)C1 + hydrogen chloride (Cl)	loss of hydrogen chloride	16.5	5.0
COC1=NOCC1 + chlorine (ClCl) → COC1=NOC(Cl)C1 + hydrogen chloride (Cl)	chlorination of a saturated carbon	-32.9	-32.3
COC1=NOCC1 + hydrogen ([H][H]) → COC1CCON1	hydrogenation of the C=N bond	-10.2	-1.9
COC1=NOCC1 + chlorine (ClCl) → COC1=NOCC1Cl + hydrogen chloride (Cl)	chlorination of a saturated carbon	-27.0	-26.5